# Bond lengths and angles of C=C[C@H](OC(=O)Cc1ccc(OC)cc1)N(C)C (computed, isolated molecules, atoms numbered as in the SMILES, hydrogens last)

{"bond": "C1=C2", "length_angstrom": 1.330}
{"bond": "C2-C3", "length_angstrom": 1.498}
{"bond": "C3-O4", "length_angstrom": 1.462}
{"bond": "O4-C5", "length_angstrom": 1.344}
{"bond": "C5=O6", "length_angstrom": 1.205}
{"bond": "C5-C7", "length_angstrom": 1.511}
{"bond": "C7-C8", "length_angstrom": 1.509}
{"bond": "C8:C9", "length_angstrom": 1.388}
{"bond": "C9:C10", "length_angstrom": 1.395}
{"bond": "C10:C11", "length_angstrom": 1.391}
{"bond": "C11-O12", "length_angstrom": 1.359}
{"bond": "O12-C13", "length_angstrom": 1.414}
{"bond": "C11:C14", "length_angstrom": 1.396}
{"bond": "C14:C15", "length_angstrom": 1.384}
{"bond": "C3-N16", "length_angstrom": 1.426}
{"bond": "N16-C17", "length_angstrom": 1.456}
{"bond": "N16-C18", "length_angstrom": 1.455}
{"bond": "C15:C8", "length_angstrom": 1.398}
{"bond": "C1-H19", "length_angstrom": 1.080}
{"bond": "C1-H20", "length_angstrom": 1.080}
{"bond": "C2-H21", "length_angstrom": 1.083}
{"bond": "C3-H22", "length_angstrom": 1.089}
{"bond": "C7-H23", "length_angstrom": 1.089}
{"bond": "C7-H24", "length_angstrom": 1.087}
{"bond": "C9-H25", "length_angstrom": 1.082}
{"bond": "C10-H26", "length_angstrom": 1.079}
{"bond": "C13-H27", "length_angstrom": 1.084}
{"bond": "C13-H28", "length_angstrom": 1.091}
{"bond": "C13-H29", "length_angstrom": 1.092}
{"bond": "C14-H30", "length_angstrom": 1.080}
{"bond": "C15-H31", "length_angstrom": 1.082}
{"bond": "C17-H32", "length_angstrom": 1.088}
{"bond": "C17-H33", "length_angstrom": 1.097}
{"bond": "C17-H34", "length_angstrom": 1.089}
{"bond": "C18-H35", "length_angstrom": 1.098}
{"bond": "C18-H36", "length_angstrom": 1.088}
{"bond": "C18-H37", "length_angstrom": 1.089}

{"angle": "C1-C2-C3", "value_degrees": 125.6}
{"angle": "C2-C3-O4", "value_degrees": 108.0}
{"angle": "C2-C3-N16", "value_degrees": 112.0}
{"angle": "O4-C3-N16", "value_degrees": 111.7}
{"angle": "C3-O4-C5", "value_degrees": 117.3}
{"angle": "O4-C5-O6", "value_degrees": 125.0}
{"angle": "O4-C5-C7", "value_degrees": 110.3}
{"angle": "O6-C5-C7", "value_degrees": 124.7}
{"angle": "C5-C7-C8", "value_degrees": 109.2}
{"angle": "C7-C8-C9", "value_degrees": 121.1}
{"angle": "C7-C8-C15", "value_degrees": 120.4}
{"angle": "C9-C8-C15", "value_degrees": 118.3}
{"angle": "C8-C9-C10", "value_degrees": 121.4}
{"angle": "C9-C10-C11", "value_degrees": 119.4}